## Reaction energies (calculated, gas phase, 298.15 K, ±0.6 kcal/mol)

| reaction | type | reaction enthalpy (kcal/mol) |
| --- | --- | --- |
| C=C(C)C=CC(N)=O + BrBr → CC(Br)(C=CC(N)=O)CBr | addition of bromine to the C=C bond | -23.8 |
| C=C(C)C=CC(N)=O + C=C → CC1=CC(C(N)=O)CCC1 | Diels-Alder reaction with ethylene | -37.8 |
| C=C(C)C=CC(N)=O + ClCl → C=C(C=CC(N)=O)CCl + Cl | chlorination of a saturated carbon | -26.4 |